Calculated positions (Å), relaxed molecules. Atoms in the order of the SMILES, hydrogens last

O=C(/C=C\[C@@H]1CO1)CCCl

atom x y z
O1 0.58 0.24 1.13
C2 0.15 0.77 0.12
C3 -0.37 0.00 -1.04
C4 -0.63 -1.31 -1.04
C5 -0.46 -2.26 0.07
C6 0.11 -3.59 -0.21
O7 -1.29 -3.43 -0.03
C8 0.13 2.27 -0.04
C9 0.62 2.97 1.21
Cl10 0.56 4.74 0.97
H11 -0.57 0.57 -1.94
H12 -1.02 -1.77 -1.94
H13 -0.34 -1.86 1.07
H14 0.63 -4.11 0.59
H15 0.41 -3.83 -1.22
H16 0.74 2.54 -0.90
H17 -0.89 2.58 -0.29
H18 1.64 2.71 1.44
H19 -0.01 2.74 2.06

CC#CC#CCc1ccc(Cl)cc1

atom x y z
C1 1.23 -5.32 -1.36
C2 0.61 -4.01 -1.21
C3 0.08 -2.93 -1.08
C4 -0.51 -1.70 -0.94
C5 -1.05 -0.62 -0.82
C6 -1.67 0.69 -0.66
C7 -0.82 1.63 0.17
C8 0.13 2.44 -0.43
C9 0.93 3.30 0.32
C10 0.77 3.32 1.70
Cl11 1.75 4.39 2.65
C12 -0.17 2.52 2.33
C13 -0.96 1.67 1.56
H14 0.52 -6.05 -1.73
H15 1.62 -5.67 -0.40
H16 2.06 -5.27 -2.06
H17 -2.64 0.56 -0.18
H18 -1.85 1.13 -1.64
H19 0.25 2.42 -1.51
H20 1.66 3.93 -0.15
H21 -0.28 2.55 3.40
H22 -1.69 1.04 2.04

C=CC/C=N\C(=O)Cc1cccs1

atom x y z
C1 2.45 -2.02 1.00
C2 1.36 -1.34 0.64
C3 0.05 -1.40 1.37
C4 -0.23 -0.10 2.06
N5 -1.20 0.70 1.86
C6 -2.22 0.40 0.96
O7 -3.08 -0.42 1.17
C8 -2.22 1.30 -0.27
C9 -1.01 1.09 -1.13
C10 0.13 1.84 -1.18
C11 1.09 1.33 -2.11
C12 0.65 0.21 -2.75
S13 -0.92 -0.24 -2.22
H14 2.43 -2.69 1.85
H15 3.37 -1.93 0.45
H16 1.40 -0.67 -0.21
H17 0.10 -2.18 2.14
H18 -0.77 -1.65 0.69
H19 0.51 0.21 2.81
H20 -3.14 1.10 -0.82
H21 -2.23 2.34 0.06
H22 0.28 2.72 -0.57
H23 2.05 1.79 -2.30
H24 1.16 -0.37 -3.50